**Reaction thermochemistry, computed (isolated molecules, 298.15 K, machine-learned potential, ±0.6 kcal/mol)**

reaction                                   type                                        reaction enthalpy (kcal/mol)
NC(=O)CPC=O + CO → COC(O)PCC(N)=O          addition of methanol to the carbonyl group  -9.4
NC(=O)CPC=O + C → CCPC=O + NC=O            exchange of groups with methane             10.6
NC(=O)CPC=O + C → CC(N)=O + CPC=O          exchange of groups with methane             4.0
NC(=O)CPC=O + O → NC(=O)CPC(O)O            hydration of the carbonyl group             -7.1
NC(=O)PCC(=O)O + C → CCPC(N)=O + O=CO      exchange of groups with methane             9.7
NC(=O)PCC(=O)O + O → N + O=C(O)CPC(=O)O    hydrolysis of the C(=O)-N bond              2.2
NC(=O)PCC(=O)O + CN → CNC(=O)CPC(N)=O + O  condensation of the acid with methylamine   -9.5
NC(=O)PCC(=O)O + C → CC(=O)O + CPC(N)=O    exchange of groups with methane             2.0